**Calculated conformers (isolated molecules, atoms numbered as in the SMILES, hydrogens last, from a machine-learned potential, ±0.1 kcal/mol)**

OCC[C@@H]1CC[C@@H](C(F)(F)F)C1:

conformer  shape                                                                      ΔE (kcal/mol)
1          H13-O1-C2-C3 -179°; O1-C2-C3-C4 62°; C2-C3-C4-C5 -179°; C6-C7-C8-F9 -57°   0.00
2          H13-O1-C2-C3 -180°; O1-C2-C3-C4 -59°; C2-C3-C4-C5 -60°; C6-C7-C8-F9 -177°  0.07
3          H13-O1-C2-C3 180°; O1-C2-C3-C4 -66°; C2-C3-C4-C5 -171°; C6-C7-C8-F9 63°    0.35
4          H13-O1-C2-C3 63°; O1-C2-C3-C4 176°; C2-C3-C4-C5 -178°; C6-C7-C8-F9 -177°   0.58
5          H13-O1-C2-C3 66°; O1-C2-C3-C4 68°; C2-C3-C4-C5 -68°; C6-C7-C8-F9 63°       0.74

NC(=O)CCCCCC=O:

conformer  shape                                                                                                                     ΔE (kcal/mol)
1          H11-N1-C2-O3 8°; N1-C2-C4-C5 107°; C2-C4-C5-C6 -70°; C4-C5-C6-C7 -73°; C5-C6-C7-C8 168°; hydrogen bond N1-H···O10 2.12 Å  0.00
2          H11-N1-C2-O3 6°; N1-C2-C4-C5 93°; C2-C4-C5-C6 -174°; C4-C5-C6-C7 69°; C5-C6-C7-C8 65°; hydrogen bond N1-H···O10 2.16 Å    1.05
3          H11-N1-C2-O3 172°; N1-C2-C4-C5 -156°; C2-C4-C5-C6 68°; C4-C5-C6-C7 -179°; C5-C6-C7-C8 178°                                2.34
4          H11-N1-C2-O3 -9°; N1-C2-C4-C5 149°; C2-C4-C5-C6 -64°; C4-C5-C6-C7 -66°; C5-C6-C7-C8 -62°                                  2.77
5          H11-N1-C2-O3 6°; N1-C2-C4-C5 176°; C2-C4-C5-C6 -177°; C4-C5-C6-C7 -68°; C5-C6-C7-C8 179°                                  3.02

O/N=C/[C@@H](C[C@@H]1CCO1)c1ncns1:

conformer  shape                                                                                          ΔE (kcal/mol)
1          H15-O1-N2-C3 -180°; N2-C3-C4-C5 115°; C3-C4-C5-C6 -178°; C4-C5-C6-C7 162°; C3-C4-C10-N11 -60°  0.00
2          H15-O1-N2-C3 -180°; N2-C3-C4-C5 117°; C3-C4-C5-C6 -177°; C4-C5-C6-C7 -83°; C3-C4-C10-N11 -59°  0.95
3          H15-O1-N2-C3 -179°; N2-C3-C4-C5 117°; C3-C4-C5-C6 -62°; C4-C5-C6-C7 -70°; C3-C4-C10-N11 -61°   1.45
4          H15-O1-N2-C3 -178°; N2-C3-C4-C5 124°; C3-C4-C5-C6 -71°; C4-C5-C6-C7 61°; C3-C4-C10-N11 -64°    1.59
5          H15-O1-N2-C3 -179°; N2-C3-C4-C5 -5°; C3-C4-C5-C6 -175°; C4-C5-C6-C7 -83°; C3-C4-C10-N11 135°   1.61

O/N=C/[C@@H](C[C@H]1CCO1)c1ncns1:

conformer  shape                                                                                          ΔE (kcal/mol)
1          H15-O1-N2-C3 180°; N2-C3-C4-C5 128°; C3-C4-C5-C6 64°; C4-C5-C6-C7 -173°; C3-C4-C10-N11 -161°   0.00
2          H15-O1-N2-C3 -179°; N2-C3-C4-C5 117°; C3-C4-C5-C6 -70°; C4-C5-C6-C7 -168°; C3-C4-C10-N11 -62°  0.05
3          H15-O1-N2-C3 -178°; N2-C3-C4-C5 114°; C3-C4-C5-C6 -60°; C4-C5-C6-C7 82°; C3-C4-C10-N11 -63°    0.65
4          H15-O1-N2-C3 -179°; N2-C3-C4-C5 116°; C3-C4-C5-C6 -172°; C4-C5-C6-C7 -69°; C3-C4-C10-N11 -63°  0.73

COCCO/C=C\c1ccc(C(F)(F)F)cc1:

conformer  shape                                                                                    ΔE (kcal/mol)
1          C1-O2-C3-C4 -173°; O2-C3-C4-O5 72°; C3-C4-O5-C6 -84°; C4-O5-C6-C7 173°; C6-C7-C8-C9 2°   0.00
2          C1-O2-C3-C4 -174°; O2-C3-C4-O5 71°; C3-C4-O5-C6 -84°; C4-O5-C6-C7 173°; C6-C7-C8-C9 1°   0.01
3          C1-O2-C3-C4 176°; O2-C3-C4-O5 -72°; C3-C4-O5-C6 82°; C4-O5-C6-C7 -176°; C6-C7-C8-C9 -3°  0.01
4          C1-O2-C3-C4 -174°; O2-C3-C4-O5 64°; C3-C4-O5-C6 77°; C4-O5-C6-C7 -152°; C6-C7-C8-C9 8°   0.88
5          C1-O2-C3-C4 -90°; O2-C3-C4-O5 67°; C3-C4-O5-C6 74°; C4-O5-C6-C7 -163°; C6-C7-C8-C9 170°  1.25

Cc1nc(N[C@@H](c2ccns2)C(C)(C)C)n[nH]1:

conformer  shape                                                                     ΔE (kcal/mol)
1          N3-C4-N5-C6 -156°; C4-N5-C6-C7 65°; N5-C6-C7-C8 42°; N5-C6-C12-C13 -180°  0.00
2          N3-C4-N5-C6 34°; C4-N5-C6-C7 65°; N5-C6-C7-C8 43°; N5-C6-C12-C13 -59°     0.21
3          N3-C4-N5-C6 32°; C4-N5-C6-C7 69°; N5-C6-C7-C8 -109°; N5-C6-C12-C13 65°    0.35
4          N3-C4-N5-C6 -160°; C4-N5-C6-C7 118°; N5-C6-C7-C8 52°; N5-C6-C12-C13 59°   0.73